# Computed geometry (gas phase, Å, at the energy minimum)

36
C13H19N3S
H 2.77 1.38 -3.92
H -0.49 -1.83 0.01
C -1.36 0.49 0.76
N -0.86 1.84 0.50
C 2.26 0.78 -3.17
H 0.20 0.02 -1.20
H -3.44 0.96 0.87
H -1.45 -2.62 2.78
N -0.34 -0.32 1.40
H 5.20 0.26 -2.18
C -1.62 -2.50 1.71
H -0.38 -0.18 2.41
H 2.04 -0.19 -3.61
C 0.75 0.96 -1.21
H 1.11 2.53 -2.64
C -2.65 0.65 1.57
H 0.43 3.00 -0.50
C 0.06 1.99 -0.36
H -1.60 -0.00 -0.18
H -1.67 -3.50 1.27
C 3.04 0.61 -1.90
N -2.99 -0.55 2.32
S 4.49 0.26 0.16
H -2.51 1.47 2.28
C -0.44 -1.75 1.10
H -3.74 -2.46 1.96
C 2.17 0.70 -0.77
C 4.34 0.37 -1.55
C 0.96 1.45 -2.66
H 0.49 -2.23 1.40
C -2.97 -1.80 1.56
H 2.39 0.53 1.41
H -3.21 -1.65 0.50
C 2.81 0.53 0.42
H -3.90 -0.42 2.75
H 0.10 1.24 -3.29

Structure: C(=N/[C@@H]1CNCCCN1)/[C@H]1CCc2cscc21